Bond dissociation enthalpies, calculated (isolated molecules, 298.15 K, ±0.5 kcal/mol)

**CC(=O)C(=O)CCc1ccccc1**

bond	radicals formed	bond dissociation enthalpy (kcal/mol)
C-C	[CH3] + O=[C]C(=O)CCc1ccccc1	84.8
C-C	C[C]=O + O=[C]CCc1ccccc1	73.4
C-C	CC(=O)[C]=O + [CH2]Cc1ccccc1	84.7
C-C	[CH2]C(=O)C(C)=O + [CH2]c1ccccc1	70.7
C-C	[CH2]CC(=O)C(C)=O + [c]1ccccc1	102.6
C-H	[CH2]C(=O)C(=O)CCc1ccccc1 + [H]	95.2
C-H	CC(=O)C(=O)[CH]Cc1ccccc1 + [H]	89.9
C-H	CC(=O)C(=O)C[CH]c1ccccc1 + [H]	87.6
C-H	CC(=O)C(=O)CCc1[c]cccc1 + [H]	112.3
C-H	CC(=O)C(=O)CCc1c[c]ccc1 + [H]	112.6
C-H	CC(=O)C(=O)CCc1cc[c]cc1 + [H]	112.9

**NCc1ccc(C(N)=O)o1**

bond	radicals formed	bond dissociation enthalpy (kcal/mol)
C-N	[NH2] + [CH2]c1ccc(C(N)=O)o1	69.2
C-C	[CH2]N + NC(=O)c1cc[c]o1	104.7
C-C	NCc1cc[c]o1 + N[C]=O	109.9
C-N	NCc1ccc([C]=O)o1 + [NH2]	99.9
N-H	[NH]Cc1ccc(C(N)=O)o1 + [H]	101.5
C-H	N[CH]c1ccc(C(N)=O)o1 + [H]	79.3
C-H	NCc1[c]cc(C(N)=O)o1 + [H]	120.0
C-H	NCc1c[c]c(C(N)=O)o1 + [H]	121.1
N-H	[NH]C(=O)c1ccc(CN)o1 + [H]	112.5

**CN(C)C1CC(=O)N(Br)C1**

bond	radicals formed	bond dissociation enthalpy (kcal/mol)
C-N	[CH3] + C[N]C1CC(=O)N(Br)C1	79.1
C-N	C[N]C + O=C1C[CH]CN1Br	79.2
Br-N	CN(C)C1C[N]C(=O)C1 + [Br]	54.5
C-H	[CH2]N(C)C1CC(=O)N(Br)C1 + [H]	93.1
C-H	CN(C)[C]1CC(=O)N(Br)C1 + [H]	91.6
C-H	CN(C)C1[CH]C(=O)N(Br)C1 + [H]	96.9
C-H	CN(C)C1[CH]N(Br)C(=O)C1 + [H]	95.2